# Calculated bond lengths and angles of CC(=O)/C=C\[C@@H](C=O)CF (isolated molecules, atoms numbered as in the SMILES, hydrogens last)

bond: length (Å)
- C1-C2: 1.505
- C2=O3: 1.218
- C2-C4: 1.483
- C4=C5: 1.340
- C5-C6: 1.502
- C6-C7: 1.519
- C7=O8: 1.207
- C6-C9: 1.512
- C9-F10: 1.389
- C1-H11: 1.091
- C1-H12: 1.090
- C1-H13: 1.085
- C4-H14: 1.083
- C5-H15: 1.085
- C6-H16: 1.092
- C7-H17: 1.099
- C9-H18: 1.089
- C9-H19: 1.087

angle: value (degrees)
- C1-C2-O3: 121.8
- C1-C2-C4: 115.9
- O3-C2-C4: 122.3
- C2-C4-C5: 124.5
- C4-C5-C6: 127.0
- C5-C6-C7: 108.9
- C5-C6-C9: 111.5
- C7-C6-C9: 110.5
- C6-C7-O8: 123.1
- C6-C9-F10: 108.8